Computed conformers of COC/C=C\[C@@H](C=O)N(C)C (isolated molecules, atoms numbered as in the SMILES, hydrogens last, ±0.4 kJ/mol):

conformer	shape	ΔE (kJ/mol)
1	C1-O2-C3-C4 178°; O2-C3-C4-C5 151°; C4-C5-C6-C7 83°; C5-C6-C7-O8 -97°; C5-C6-N9-C10 -178°	0.00
2	C1-O2-C3-C4 178°; O2-C3-C4-C5 119°; C4-C5-C6-C7 143°; C5-C6-C7-O8 -11°; C5-C6-N9-C10 73°	4.06
3	C1-O2-C3-C4 -67°; O2-C3-C4-C5 -47°; C4-C5-C6-C7 111°; C5-C6-C7-O8 -13°; C5-C6-N9-C10 70°	5.50
4	C1-O2-C3-C4 179°; O2-C3-C4-C5 -3°; C4-C5-C6-C7 137°; C5-C6-C7-O8 -10°; C5-C6-N9-C10 73°	5.64
5	C1-O2-C3-C4 -70°; O2-C3-C4-C5 138°; C4-C5-C6-C7 124°; C5-C6-C7-O8 -11°; C5-C6-N9-C10 72°	6.55